Heats of reaction (computed, isolated molecules, 298.15 K, ±0.03 eV)

| reaction | reaction enthalpy (eV) | ΔG (eV) |
| --- | --- | --- |
| Cc1cccc(S(C)=O)c1 + NC=O = CS(=O)c1cccc(C(N)=O)c1 + C | -0.358 | -0.221 |
| NC(=O)c1cccc(S(=O)CCl)c1 + Cl = CS(=O)c1cccc(C(N)=O)c1 + ClCl | 1.068 | 1.034 |
| CS(=O)c1cccc(C(=O)O)c1 + N = CS(=O)c1cccc(C(N)=O)c1 + O | -0.028 | -0.038 |
| CS(=O)c1cccc(C(N)=O)c1[N+](=O)[O-] + O = CS(=O)c1cccc(C(N)=O)c1 + O[N+](=O)[O-] | 0.973 | 0.881 |
| CS(=O)c1cc(Cl)cc(C(N)=O)c1 + Cl = CS(=O)c1cccc(C(N)=O)c1 + ClCl | 1.230 | 1.210 |
| CS(=O)c1cc(C(N)=O)ccc1[N+](=O)[O-] + O = CS(=O)c1cccc(C(N)=O)c1 + O[N+](=O)[O-] | 1.201 | 1.115 |
| CS(=O)c1ccc(Cl)c(C(N)=O)c1 + Cl = CS(=O)c1cccc(C(N)=O)c1 + ClCl | 1.135 | 1.107 |